Geometry (computed, gas phase, Å, at the energy minimum)

27
C11H14FN
H -1.506 2.232 -0.963
C -0.109 -0.151 -1.552
H 3.644 -2.871 -0.503
C -2.099 1.318 -0.905
H -3.730 0.696 0.154
C 1.568 -1.186 1.544
N -3.139 1.516 0.104
H -3.739 2.288 -0.151
H 0.642 1.727 2.027
H -0.478 -0.738 -2.392
C 1.980 -1.678 -1.154
F 1.372 -0.946 2.855
H 0.311 0.774 -1.959
C 0.032 1.723 1.125
H 3.267 -2.426 1.913
C 2.824 -2.238 -0.197
C 0.708 -0.625 0.620
C 0.928 -0.877 -0.734
C -1.206 0.158 -0.517
H 2.143 -1.874 -2.205
H -2.496 1.134 -1.911
H -1.829 -0.739 -0.434
H -1.087 -0.020 1.660
H 0.646 2.102 0.306
C -0.457 0.305 0.833
C 2.623 -1.996 1.160
H -0.812 2.395 1.274
SMILES: C[C@@H]1c2c(F)cccc2C[C@@H]1CN